Molecules in contact, computed (gas phase, best geometry found, against the relaxed molecules far apart, machine-learned potential, ±0.1 kcal/mol)

| pair | energy gained on contact (kcal/mol) | closest contact |
| --- | --- | --- |
| O=C(O)NCCl with c1ccoc1 | 5.5 | H···C 2.53 Å |
| C=CCC(N)=S with Cl | 8.4 | S···H 2.15 Å |
| N#Cc1ccccc1 with CCCC | 3.8 | H···H 2.83 Å |
| CSC(=O)CBr with CC(=O)O | 10.2 | O···H 1.80 Å |